# Conformers (calculated, gas phase, atoms numbered as in the SMILES, hydrogens last, ±0.1 kcal/mol)

## C=CCCN(C=O)Cc1ccc(C(F)(F)F)cc1

conformer: shape, ΔE (kcal/mol)
1: C1-C2-C3-C4 120°; C2-C3-C4-N5 -62°; C3-C4-N5-C6 107°; C4-N5-C6-O7 -179°; C4-N5-C8-C9 90°, 0.00
2: C1-C2-C3-C4 -112°; C2-C3-C4-N5 64°; C3-C4-N5-C6 -109°; C4-N5-C6-O7 -176°; C4-N5-C8-C9 75°, 0.86
3: C1-C2-C3-C4 124°; C2-C3-C4-N5 -53°; C3-C4-N5-C6 108°; C4-N5-C6-O7 3°; C4-N5-C8-C9 -62°, 0.97
4: C1-C2-C3-C4 123°; C2-C3-C4-N5 -54°; C3-C4-N5-C6 107°; C4-N5-C6-O7 3°; C4-N5-C8-C9 -61°, 1.05
5: C1-C2-C3-C4 116°; C2-C3-C4-N5 -62°; C3-C4-N5-C6 -79°; C4-N5-C6-O7 -1°; C4-N5-C8-C9 63°, 1.11

## C=CCCN(C=O)Cc1ccc([N+](=O)[O-])cc1

1: C1-C2-C3-C4 121°; C2-C3-C4-N5 -63°; C3-C4-N5-C6 110°; C4-N5-C6-O7 -180°; C4-N5-C8-C9 91°, 0.00
2: C1-C2-C3-C4 -115°; C2-C3-C4-N5 -175°; C3-C4-N5-C6 -109°; C4-N5-C6-O7 -175°; C4-N5-C8-C9 76°, 1.21
3: C1-C2-C3-C4 114°; C2-C3-C4-N5 -64°; C3-C4-N5-C6 -93°; C4-N5-C6-O7 -176°; C4-N5-C8-C9 79°, 1.51
4: C1-C2-C3-C4 -115°; C2-C3-C4-N5 -179°; C3-C4-N5-C6 89°; C4-N5-C6-O7 2°; C4-N5-C8-C9 -67°, 1.86

## C=CCN(C)C=O

1: C1-C2-C3-N4 -117°; C2-C3-N4-C5 75°; C3-N4-C6-O7 -2°, 0.00
2: C1-C2-C3-N4 13°; C2-C3-N4-C5 78°; C3-N4-C6-O7 0°, 0.38
3: C1-C2-C3-N4 -114°; C2-C3-N4-C5 -79°; C3-N4-C6-O7 2°, 1.39

## C=CCN(C=O)CC1CCC1

1: C1-C2-C3-N4 9°; C2-C3-N4-C5 -98°; C3-N4-C5-O6 178°; C3-N4-C7-C8 85°; N4-C7-C8-C9 68°, 0.00
2: C1-C2-C3-N4 126°; C2-C3-N4-C5 80°; C3-N4-C5-O6 0°; C3-N4-C7-C8 66°; N4-C7-C8-C9 168°, 0.07
3: C1-C2-C3-N4 -124°; C2-C3-N4-C5 -121°; C3-N4-C5-O6 -176°; C3-N4-C7-C8 86°; N4-C7-C8-C9 -73°, 0.09
4: C1-C2-C3-N4 9°; C2-C3-N4-C5 -95°; C3-N4-C5-O6 176°; C3-N4-C7-C8 82°; N4-C7-C8-C9 71°, 0.21
5: C1-C2-C3-N4 -7°; C2-C3-N4-C5 89°; C3-N4-C5-O6 -171°; C3-N4-C7-C8 -99°; N4-C7-C8-C9 50°, 0.49